# Calculated electron affinities of radicals (isolated molecules, 298.15 K, ±0.5 kcal/mol)

{"radical": "C=NCB([O])O", "anion": "C=NCB([O-])O", "electron_affinity_kcal_per_mol": 72.0}
{"radical": "[C]#CCC(=O)C1CO1", "anion": "[C-]#CCC(=O)C1CO1", "electron_affinity_kcal_per_mol": 78.7}
{"radical": "C#C[CH]C(=O)C1CO1", "anion": "C#C[CH-]C(=O)C1CO1", "electron_affinity_kcal_per_mol": 53.2}
{"radical": "C#CCC(=O)[C]1CO1", "anion": "C#CCC(=O)[C-]1CO1", "electron_affinity_kcal_per_mol": 39.0}
{"radical": "COC(=O)[CH]NCC#N", "anion": "COC(=O)[CH-]NCC#N", "electron_affinity_kcal_per_mol": 38.3}
{"radical": "COC(=O)C[N]CC#N", "anion": "COC(=O)C[N-]CC#N", "electron_affinity_kcal_per_mol": 43.1}
{"radical": "COC(=O)CN[CH]C#N", "anion": "COC(=O)CN[CH-]C#N", "electron_affinity_kcal_per_mol": 27.8}
{"radical": "[O]CCC1CNCN1", "anion": "[O-]CCC1CNCN1", "electron_affinity_kcal_per_mol": 49.6}
{"radical": "OCCC1C[N]CN1", "anion": "OCCC1C[N-]CN1", "electron_affinity_kcal_per_mol": 33.8}
{"radical": "OCCC1CNC[N]1", "anion": "OCCC1CNC[N-]1", "electron_affinity_kcal_per_mol": 34.0}
{"radical": "COc1cccc([O])c1", "anion": "COc1cccc([O-])c1", "electron_affinity_kcal_per_mol": 51.9}
{"radical": "[NH]C(=O)CC(=O)NCO", "anion": "[NH-]C(=O)CC(=O)NCO", "electron_affinity_kcal_per_mol": 84.1}
{"radical": "NC(=O)[CH]C(=O)NCO", "anion": "NC(=O)[CH-]C(=O)NCO", "electron_affinity_kcal_per_mol": 64.2}
{"radical": "NC(=O)CC(=O)[N]CO", "anion": "NC(=O)CC(=O)[N-]CO", "electron_affinity_kcal_per_mol": 82.1}
{"radical": "NC(=O)CC(=O)NC[O]", "anion": "NC(=O)CC(=O)NC[O-]", "electron_affinity_kcal_per_mol": 65.9}
{"radical": "[CH2]C(=O)CC1CSCS1", "anion": "[CH2-]C(=O)CC1CSCS1", "electron_affinity_kcal_per_mol": 51.1}
{"radical": "CC(=O)[CH]C1CSCS1", "anion": "CC(=O)[CH-]C1CSCS1", "electron_affinity_kcal_per_mol": 50.9}
{"radical": "CN(CCC[O])[N+](=O)[O-]", "anion": "CN(CCC[O-])[N+](=O)[O-]", "electron_affinity_kcal_per_mol": 57.6}